One bond to hydrogen stretched or pressed, calculated positions (Å) and forces (eV/Å, ±0.009). Atoms in the order of the SMILES, hydrogens last

molecule	bond	relaxed length (Å)	length (Å)	force on H, away from its neighbour (eV/Å)	energy above the relaxed shape (eV)
Fc1ccc([C@H]2O[C@@H]2C2CC2)cc1	C8–H17	1.086	1.304	-3.927	0.525
C=CC/C(O)=C/C(=O)CBr	C3–H15	1.092	1.420	-4.381	0.975

# Fc1ccc([C@H]2O[C@@H]2C2CC2)cc1

24
positions, forces
F 3.405 1.439 3.777 0.011 0.003 0.010
C 2.549 1.191 2.772 -0.022 0.005 -0.009
C 1.426 1.986 2.641 0.008 -0.027 -0.020
C 0.550 1.723 1.594 -0.002 0.006 -0.008
C 0.794 0.679 0.704 -0.004 0.037 0.008
C -0.176 0.395 -0.380 0.055 -0.098 0.162
O 0.302 -0.382 -1.485 -0.152 -0.191 0.089
C -0.692 -0.957 -0.635 1.411 -2.453 1.905
C -2.024 -1.198 -1.251 0.066 -0.208 0.143
C -2.093 -1.866 -2.596 -0.036 0.017 0.016
C -2.438 -0.409 -2.456 -0.004 0.026 -0.032
C 1.940 -0.097 0.860 0.033 -0.003 0.023
C 2.829 0.155 1.898 -0.041 0.003 -0.025
H 1.253 2.790 3.340 -0.003 0.012 0.012
H -0.331 2.339 1.469 0.005 -0.003 0.004
H -0.815 1.222 -0.673 -0.009 0.002 0.015
H -0.230 -1.909 0.127 -1.418 2.870 -2.275
H -2.798 -1.456 -0.539 0.026 0.007 -0.016
H -2.892 -2.569 -2.772 0.007 0.001 0.002
H -1.153 -2.097 -3.072 0.024 -0.001 -0.001
H -3.475 -0.118 -2.534 0.024 -0.009 0.014
H -1.721 0.296 -2.848 0.011 0.014 -0.015
H 2.142 -0.888 0.151 -0.005 -0.003 -0.003
H 3.725 -0.431 2.034 0.016 -0.009 -0.001

# C=CC/C(O)=C/C(=O)CBr

19
positions, forces
C -1.099 -1.968 2.218 -0.037 -0.078 -0.013
C 0.026 -1.644 1.586 -0.191 0.241 0.281
C 0.745 -0.346 1.774 -1.592 1.849 2.366
C 0.821 0.508 0.546 -0.130 0.170 0.349
O 1.687 1.504 0.667 0.032 0.018 -0.044
C 0.081 0.312 -0.580 -0.021 -0.060 0.000
C 0.226 1.196 -1.706 0.051 0.025 0.004
O 1.006 2.156 -1.718 -0.025 -0.024 -0.004
C -0.591 0.921 -2.945 -0.014 0.025 -0.019
Br -2.480 1.159 -2.562 0.000 -0.003 0.006
H -1.569 -1.284 2.913 0.029 0.006 -0.016
H -1.578 -2.924 2.062 0.014 0.011 -0.009
H 0.471 -2.350 0.894 0.061 0.028 -0.014
H 1.773 -0.518 2.101 -0.122 0.170 0.239
H 0.121 0.421 2.793 1.945 -2.342 -3.151
H 1.651 2.009 -0.184 0.006 -0.020 0.014
H -0.630 -0.496 -0.618 -0.010 0.004 0.005
H -0.328 1.627 -3.724 0.000 -0.009 0.008
H -0.477 -0.105 -3.281 0.004 -0.009 -0.003